Electron affinities of radicals, calculated (isolated molecules, 298.15 K, ±2 kJ/mol):

| radical | anion | electron affinity (kJ/mol) |
| --- | --- | --- |
| COC1CC[C](C#N)CC1 | COC1CC[C-](C#N)CC1 | 131 |
| CC(C)(C)C1O[C]1C#N | CC(C)(C)C1O[C-]1C#N | 183 |
| CSC1=N[N]C(C(F)(F)F)=C1 | CSc1cc(C(F)(F)F)[n-]n1 | 318 |
| [NH]c1nccc(OC(F)(F)F)n1 | [NH-]c1nccc(OC(F)(F)F)n1 | 281 |